**Computed isomers of C11H13N (gas phase, 298.15 K, from a machine-learned potential, ±0.01 eV)**

isomer: relative enthalpy (eV)
C/C=C/C=N/Cc1ccccc1: 0.000
C/C=C\C=N\Cc1ccccc1: 0.083
C/C=C/C=N\Cc1ccccc1: 0.151
C/C=C\C=N/Cc1ccccc1: 0.229